Calculated positions (Å), relaxed molecules. Atoms in the order of the SMILES, hydrogens last

atom x y z
C1 -2.495 1.275 0.491
C2 -1.825 1.407 -0.659
C3 -0.794 0.487 -1.136
C4 -0.367 -0.694 -0.317
C5 0.596 -0.317 0.819
C6 1.910 0.230 0.274
C7 0.841 -1.529 1.707
N8 -0.309 0.809 -2.285
O9 0.680 -0.085 -2.713
H10 -2.315 0.454 1.169
H11 -3.246 1.996 0.775
H12 -2.028 2.242 -1.317
H13 -1.259 -1.159 0.107
H14 0.111 -1.427 -0.964
H15 0.123 0.465 1.420
H16 2.567 0.530 1.091
H17 2.423 -0.533 -0.313
H18 1.749 1.092 -0.370
H19 -0.088 -1.899 2.140
H20 1.289 -2.339 1.130
H21 1.521 -1.283 2.522
H22 0.916 0.276 -3.570

Bonds of each atom but hydrogen, with their lengths:
C1: C2 1.337, H10 1.080, H11 1.079
C2: C1 1.337, C3 1.462, H12 1.082
C3: C2 1.462, C4 1.499, N8 1.288
C4: C3 1.499, C5 1.536, H13 1.092, H14 1.088
C5: C4 1.536, C6 1.524, C7 1.522, H15 1.094
C6: C5 1.524, H16 1.090, H17 1.091, H18 1.088
C7: C5 1.522, H19 1.090, H20 1.091, H21 1.090
N8: C3 1.288, O9 1.400
O9: N8 1.400, H22 0.959

Double bonds: C1=C2, C3=N8

SMILES: C=C/C(CC(C)C)=N/O

atom x y z
C1 -2.980 -1.922 0.329
C2 -2.612 -1.104 -0.477
C3 -2.141 -0.104 -1.431
C4 -1.483 1.092 -0.759
O5 -1.013 1.923 -1.801
C6 -0.346 0.723 0.188
O7 0.181 1.975 0.614
C8 0.738 -0.134 -0.465
C9 1.888 -0.356 0.479
C10 3.022 0.344 0.369
C11 1.674 -1.364 1.570
H12 -3.317 -2.644 1.030
H13 -2.977 0.259 -2.030
H14 -1.429 -0.555 -2.124
H15 -2.233 1.625 -0.163
H16 -0.476 2.598 -1.373
H17 -0.775 0.190 1.042
H18 1.070 1.818 0.950
H19 0.302 -1.097 -0.740
H20 1.077 0.366 -1.372
H21 3.839 0.205 1.064
H22 3.165 1.052 -0.436
H23 1.485 -2.349 1.140
H24 2.539 -1.431 2.225
H25 0.801 -1.111 2.173

Bonds of each atom but hydrogen, with their lengths:
C1: C2 1.206, H12 1.061
C2: C1 1.206, C3 1.460
C3: C2 1.460, C4 1.522, H13 1.091, H14 1.091
C4: C3 1.522, O5 1.413, C6 1.525, H15 1.096
O5: C4 1.413, H16 0.963
C6: C4 1.525, O7 1.424, C8 1.528, H17 1.094
O7: C6 1.424, H18 0.963
C8: C6 1.528, C9 1.504, H19 1.092, H20 1.090
C9: C8 1.504, C10 1.337, C11 1.501
C10: C9 1.337, H21 1.082, H22 1.082
C11: C9 1.501, H23 1.091, H24 1.087, H25 1.091

Double bond: C9=C10
Triple bond: C1#C2

SMILES: C#CC[C@H](O)[C@H](O)CC(=C)C

atom x y z
C1 2.168 2.058 -2.274
C2 1.549 1.649 -1.167
C3 0.415 2.405 -0.535
C4 0.675 2.770 0.924
C5 2.001 0.401 -0.473
O6 0.854 -0.400 -0.187
C7 1.116 -1.526 0.518
C8 0.139 -2.363 0.894
C9 -1.277 -2.216 0.635
C10 -2.255 -3.102 1.024
C11 -3.559 -2.703 0.639
C12 -3.557 -1.516 -0.037
S13 -1.977 -0.882 -0.212
H14 2.966 1.480 -2.721
H15 1.888 2.981 -2.762
H16 0.230 3.306 -1.120
H17 -0.486 1.792 -0.588
H18 -0.151 3.357 1.324
H19 1.588 3.359 1.024
H20 0.771 1.879 1.542
H21 2.697 -0.159 -1.101
H22 2.501 0.645 0.470
H23 2.154 -1.715 0.760
H24 0.437 -3.242 1.448
H25 -2.032 -4.008 1.568
H26 -4.454 -3.266 0.853
H27 -4.400 -0.983 -0.443

Bonds of each atom but hydrogen, with their lengths:
C1: C2 1.333, H14 1.082, H15 1.081
C2: C1 1.333, C3 1.502, C5 1.498
C3: C2 1.502, C4 1.526, H16 1.090, H17 1.091
C4: C3 1.526, H18 1.089, H19 1.091, H20 1.089
C5: C2 1.498, O6 1.428, H21 1.092, H22 1.095
O6: C5 1.428, C7 1.354
C7: O6 1.354, C8 1.340, H23 1.082
C8: C7 1.340, C9 1.447, H24 1.081
C9: C8 1.447, C10 1.376, S13 1.728
C10: C9 1.376, C11 1.417, H25 1.080
C11: C10 1.417, C12 1.366, H26 1.079
C12: C11 1.366, S13 1.711, H27 1.077
S13: C9 1.728, C12 1.711

Double bonds: C1=C2, C7=C8
Aromatic bonds: C9:C10, C9:S13, C10:C11, C11:C12, C12:S13

SMILES: C=C(CC)CO/C=C\c1cccs1